Computed bond dissociation enthalpies (gas phase, 298.15 K, from a machine-learned potential, ±1.8 kJ/mol):

N#Cn1nnnc1Cl:

bond: radicals formed | bond dissociation enthalpy (kJ/mol)
C-Cl: N#Cn1[c]nnn1 + chlorine atom, [Cl] | 421.2
C-N: [C]#N + ClC1=NN=N[N]1 | 430.9

NC#CN1CC1:

N-H: [NH]C#CN1CC1 + hydrogen atom, [H] | 342.6
C-N: [C]#CN + C1C[N]1 | 387.7
C-H: NC#CN1[CH]C1 + hydrogen atom, [H] | 439.0
C-N: amino radical, [NH2] + [C]#CN1CC1 | 455.9